Calculated electron affinities of radicals (gas phase, 298.15 K, from a machine-learned potential, ±0.02 eV):

| radical | anion | electron affinity (eV) |
| --- | --- | --- |
| C=CCC([O])=CC(C)=O | C=CCC([O-])=CC(C)=O | 2.912 |
| O=C(O)[CH]C(=O)CO | O=C(O)[CH-]C(=O)CO | 3.567 |
| [O]C(=O)CC(=O)CO | O=C([O-])CC(=O)CO | 4.329 |